## Geometry, computed (gas phase, Å, at the energy minimum)

17
C3H6N4O3S
N -0.467 -0.342 1.491
C -1.786 -0.942 1.339
H -2.028 -1.235 0.317
N 2.935 -1.096 -1.241
O 1.596 0.009 -2.530
H -1.052 1.636 1.208
H 0.703 1.363 1.245
N 1.968 -0.519 -0.433
O 0.062 2.434 -1.238
C 1.218 0.116 -1.277
S -0.241 1.088 -0.871
C -0.254 0.941 0.938
H -1.841 -1.813 1.986
H -2.535 -0.227 1.676
H 0.293 -0.972 1.284
O -1.340 0.386 -1.452
N 2.769 -0.827 -2.441
SMILES: CNCS(=O)(=O)c1nnno1

39
C12H17N7O2S
C 1.232 0.689 -3.150
H -4.231 2.097 1.181
N -3.035 2.229 -0.549
C 2.093 -2.347 -0.222
H 3.358 -1.109 -3.339
H -2.734 0.836 -2.088
H -2.414 2.822 -0.012
O -0.364 1.057 1.074
C 2.742 -1.025 -2.435
H -1.248 1.553 -1.441
H 3.182 -0.276 -1.780
C -0.770 -1.308 1.458
H 0.969 -1.329 -3.351
H -1.367 -1.051 2.334
H -2.516 -0.909 -0.569
N 1.616 0.279 4.605
C -2.166 0.035 -0.140
C 1.489 -2.089 0.794
C 2.057 0.328 2.530
H 0.188 0.890 -3.383
O -3.044 0.443 0.910
H -0.077 -0.356 -0.346
C 2.559 0.723 1.259
C -0.784 -0.156 0.463
N 1.264 -0.729 2.776
C -3.860 1.488 0.363
H 0.523 -2.604 2.573
N 2.978 1.065 0.237
C -2.234 1.178 -1.182
N 0.997 -0.732 4.087
H 1.546 1.366 -2.356
H -1.077 1.305 1.673
H -1.222 -2.187 0.994
N 1.361 -0.686 -2.675
N 2.293 0.966 3.660
H 1.833 0.904 -4.042
C 0.630 -1.741 1.916
S 2.927 -2.654 -1.647
H -4.693 1.037 -0.182
SMILES: CNCSC#C[C@H](C[C@H](O)[C@@H]1CNCO1)n1nnnc1C#N

43
C14H19ClN4O4S
O 2.398 0.165 -0.129
H -0.167 4.475 -1.552
H 2.258 -5.470 2.091
H -1.388 2.216 2.652
N 1.684 -3.557 1.565
H 0.881 1.107 -2.774
Cl -2.538 -0.289 1.258
O 3.064 -1.937 0.042
O -0.558 -2.521 -0.506
C 1.594 -4.651 2.325
N -0.593 1.480 1.098
H -3.401 1.515 -0.449
H -0.687 -1.799 3.139
H 1.525 4.583 -2.055
H 0.630 -0.430 1.567
H -3.042 1.056 -2.697
C -0.030 -2.629 2.913
H 1.763 2.309 -1.113
C 0.892 -1.315 0.983
C 0.686 -4.727 3.369
H 0.031 1.991 0.467
S -1.176 2.273 -3.220
C 0.557 2.145 -2.716
O -1.344 2.517 1.741
C -2.352 1.619 -0.714
C 2.204 -0.960 0.264
N 0.855 2.665 -1.392
C 0.839 4.122 -1.336
C -1.478 -0.267 -1.983
C -0.177 -1.442 -0.127
H -2.082 2.665 -0.591
C 0.873 -2.540 1.849
H 1.109 4.448 -0.333
H -2.263 -1.006 -1.814
N -0.128 -3.713 3.674
C -2.101 1.122 -2.152
H -0.899 -0.588 -2.846
C -1.478 0.752 0.217
H 2.725 -2.765 0.468
H 0.614 -5.618 3.977
C -0.638 -0.137 -0.724
H 1.074 2.694 -3.512
H 0.263 0.443 -0.921
SMILES: CNCS[C@H]1C[C@H](C(=O)[C@H](C(=O)O)c2cnccn2)[C@@](Cl)(NO)C1

19
C5H9N3OS
H 1.683 0.514 1.715
N -2.396 1.700 -2.293
H 1.315 -2.188 0.661
H 2.853 -1.418 1.054
C -1.452 0.240 -0.824
C -0.486 0.694 -1.688
H 1.362 1.030 -2.373
H -3.614 0.852 -0.872
C -2.614 0.923 -1.269
H -0.360 -0.707 2.541
H -0.546 0.864 1.727
H 1.724 -1.862 2.352
O -1.006 1.563 -2.555
N 1.178 -0.170 1.165
C -0.214 -0.163 1.599
C 1.803 -1.480 1.328
S -1.316 -0.975 0.416
H 1.251 0.186 -0.890
N 0.835 0.399 -1.793
SMILES: CNCSc1cnoc1N

18
C4H8N4OS
H -1.729 -1.772 -2.365
C -0.790 -1.229 -2.223
N 1.216 2.467 2.529
N 1.868 2.029 1.423
H -0.173 -2.128 -0.493
N -0.372 -1.189 -0.821
H -0.924 -0.211 -2.582
S -0.921 -0.628 1.769
C 0.228 0.687 1.762
H -0.013 -1.703 -2.818
H -1.626 0.390 -0.281
C -1.417 -0.629 0.041
H 1.047 -0.303 -0.485
O 1.763 0.322 -0.167
H 2.673 2.522 1.078
N 0.219 1.661 2.721
H -2.345 -1.208 -0.008
C 1.296 0.922 0.920
SMILES: CNCSc1nn[nH]c1O